Reaction enthalpies from bond strengths, computed (isolated molecules, 298.15 K, bond dissociation enthalpies in kcal/mol, machine-learned potential, ±0.5 kcal/mol):

NCC(=O)C=CO + OO (hydrogen peroxide) -> NO (hydroxylamine) + O=C(C=CO)CO; broken N-C in NCC(=O)C=CO 80.2, O-O in OO (hydrogen peroxide) 50.1; formed N-O in NO (hydroxylamine) 63.6, C-O in O=C(C=CO)CO 89.4; ΔH 130.3 - 153.0 = -22.7 kcal/mol